Bond dissociation enthalpies of CC(=O)OCC(=O)NCCO (computed, isolated molecules, 298.15 K, some bonds left out, machine-learned potential, ±2 kJ/mol)

bond	radicals formed	bond dissociation enthalpy (kJ/mol)
N-H	CC(=O)OCC(=O)[N]CCO + hydrogen atom, [H]	451
O-H	CC(=O)OCC(=O)NCC[O] + hydrogen atom, [H]	445
C-N	CC(=O)OCC([NH])=O + [CH2]CO	418
C-H	[CH2]C(=O)OCC(=O)NCCO + hydrogen atom, [H]	415
C-N	CC(=O)OC[C]=O + [NH]CCO	413
C-O	[CH2]CNC(=O)COC(C)=O + hydroxyl radical, [OH]	406
C-C	methyl radical, [CH3] + O=[C]OCC(=O)NCCO	403
C-H	CC(=O)OCC(=O)N[CH]CO + hydrogen atom, [H]	395
C-H	CC(=O)O[CH]C(=O)NCCO + hydrogen atom, [H]	390
C-H	CC(=O)OCC(=O)NC[CH]O + hydrogen atom, [H]	389
C-C	[CH2]OC(C)=O + O=[C]NCCO	367
C-O	CC([O])=O + [CH2]C(=O)NCCO	355
C-C	[CH2]NC(=O)COC(C)=O + [CH2]O	345